Computed conformers (isolated molecules, atoms numbered as in the SMILES, hydrogens last, ±0.004 eV):

C[C@H]1CC[C@@H](NC(=O)Nc2ccccc2)C[C@@H]1S(N)(=O)=O:

| conformer | shape | relative energy (eV) |
| --- | --- | --- |
| 1 | C4-C5-N6-C7 -166°; C5-N6-C7-O8 7°; N6-C7-N9-C10 2°; C7-N9-C10-C11 133°; C16-C17-S18-N19 41°; C1 on C2 axial; N6 on C5 equatorial; S18 on C17 axial; hydrogen bond N19-H···O8 2.21 Å | 0.000 |
| 2 | C4-C5-N6-C7 -160°; C5-N6-C7-O8 -8°; N6-C7-N9-C10 -8°; C7-N9-C10-C11 -126°; C16-C17-S18-N19 41°; C1 on C2 axial; N6 on C5 equatorial; S18 on C17 axial; hydrogen bond N19-H···O8 2.22 Å | 0.005 |
| 3 | C4-C5-N6-C7 -166°; C5-N6-C7-O8 8°; N6-C7-N9-C10 -180°; C7-N9-C10-C11 -3°; C16-C17-S18-N19 42°; C1 on C2 axial; N6 on C5 equatorial; S18 on C17 axial; hydrogen bond N19-H···O8 2.28 Å | 0.031 |
| 4 | C4-C5-N6-C7 65°; C5-N6-C7-O8 -3°; N6-C7-N9-C10 179°; C7-N9-C10-C11 -176°; C16-C17-S18-N19 66°; C1 on C2 axial; N6 on C5 equatorial; S18 on C17 axial | 0.117 |
| 5 | C4-C5-N6-C7 -71°; C5-N6-C7-O8 160°; N6-C7-N9-C10 -177°; C7-N9-C10-C11 -177°; C16-C17-S18-N19 62°; C1 on C2 axial; N6 on C5 equatorial; S18 on C17 axial | 0.125 |

C[C@H]1CC[C@@](NC(=O)c2cc(N)nc(C(F)F)c2)(C(=O)O)C1:

| conformer | shape | relative energy (eV) |
| --- | --- | --- |
| 1 | C4-C5-N6-C7 -65°; C5-N6-C7-O8 0°; N6-C7-C9-C10 160°; C10-C11-N12-H33 25°; N13-C14-C15-F16 87° | 0.000 |
| 2 | C4-C5-N6-C7 -64°; C5-N6-C7-O8 1°; N6-C7-C9-C10 27°; C10-C11-N12-H33 -165°; N13-C14-C15-F16 -84° | 0.035 |
| 3 | C4-C5-N6-C7 -164°; C5-N6-C7-O8 -11°; N6-C7-C9-C10 153°; C10-C11-N12-H33 -23°; N13-C14-C15-F16 -86°; hydrogen bond O21-H···O8 1.70 Å | 0.063 |
| 4 | C4-C5-N6-C7 70°; C5-N6-C7-O8 -6°; N6-C7-C9-C10 -158°; C10-C11-N12-H33 24°; N13-C14-C15-F16 92° | 0.089 |
| 5 | C4-C5-N6-C7 174°; C5-N6-C7-O8 6°; N6-C7-C9-C10 162°; C10-C11-N12-H33 25°; N13-C14-C15-F16 110° | 0.090 |

C[C@H]1CC[C@H](NC(=O)c2conc2N)[C@@H]1[Si](C)(C)C:

| conformer | shape | relative energy (eV) |
| --- | --- | --- |
| 1 | C4-C5-N6-C7 154°; C5-N6-C7-O8 4°; N6-C7-C9-C10 -14°; N12-C13-N14-H31 -22°; C5-C15-Si16-C17 -172°; hydrogen bond N14-H···O8 2.14 Å | 0.000 |
| 2 | C4-C5-N6-C7 98°; C5-N6-C7-O8 6°; N6-C7-C9-C10 -13°; N12-C13-N14-H31 -21°; C5-C15-Si16-C17 -69°; hydrogen bond N14-H···O8 2.13 Å | 0.002 |
| 3 | C4-C5-N6-C7 106°; C5-N6-C7-O8 3°; N6-C7-C9-C10 -16°; N12-C13-N14-H31 -22°; C5-C15-Si16-C17 158°; hydrogen bond N14-H···O8 2.14 Å | 0.008 |
| 4 | C4-C5-N6-C7 94°; C5-N6-C7-O8 5°; N6-C7-C9-C10 -13°; N12-C13-N14-H31 -22°; C5-C15-Si16-C17 156°; hydrogen bond N14-H···O8 2.13 Å | 0.010 |

C[C@H]1CC[C@@H](NC(=O)c2conc2N)[C@H]1[Si](C)(C)C:

| conformer | shape | relative energy (eV) |
| --- | --- | --- |
| 1 | C4-C5-N6-C7 -126°; C5-N6-C7-O8 0°; N6-C7-C9-C10 -14°; N12-C13-N14-H31 -22°; C5-C15-Si16-C17 179°; hydrogen bond N14-H···O8 2.12 Å | 0.000 |
| 2 | C4-C5-N6-C7 -81°; C5-N6-C7-O8 -2°; N6-C7-C9-C10 13°; N12-C13-N14-H31 22°; C5-C15-Si16-C17 66°; hydrogen bond N14-H···O8 2.14 Å | 0.005 |
| 3 | C4-C5-N6-C7 -77°; C5-N6-C7-O8 -2°; N6-C7-C9-C10 15°; N12-C13-N14-H31 160°; C5-C15-Si16-C17 66°; hydrogen bond N14-H···O8 2.14 Å | 0.006 |
| 4 | C4-C5-N6-C7 -118°; C5-N6-C7-O8 0°; N6-C7-C9-C10 18°; N12-C13-N14-H31 159°; C5-C15-Si16-C17 -168°; hydrogen bond N14-H···O8 2.14 Å | 0.008 |
| 5 | C4-C5-N6-C7 -166°; C5-N6-C7-O8 1°; N6-C7-C9-C10 -17°; N12-C13-N14-H31 -159°; C5-C15-Si16-C17 -55°; hydrogen bond N14-H···O8 2.14 Å | 0.062 |

C[C@H]1CC[C@@H](NC(=O)c2conc2N)[C@@H]1[Si](C)(C)C:

| conformer | shape | relative energy (eV) |
| --- | --- | --- |
| 1 | C4-C5-N6-C7 -135°; C5-N6-C7-O8 2°; N6-C7-C9-C10 -17°; N12-C13-N14-H31 -21°; C5-C15-Si16-C17 -51°; hydrogen bond N14-H···O8 2.14 Å | 0.000 |
| 2 | C4-C5-N6-C7 -92°; C5-N6-C7-O8 2°; N6-C7-C9-C10 20°; N12-C13-N14-H31 21°; C5-C15-Si16-C17 63°; hydrogen bond N14-H···O8 2.16 Å | 0.025 |
| 3 | C4-C5-N6-C7 -81°; C5-N6-C7-O8 -1°; N6-C7-C9-C10 15°; N12-C13-N14-H31 159°; C5-C15-Si16-C17 -174°; hydrogen bond N14-H···O8 2.14 Å | 0.026 |
| 4 | C4-C5-N6-C7 -172°; C5-N6-C7-O8 -2°; N6-C7-C9-C10 16°; N12-C13-N14-H31 160°; C5-C15-Si16-C17 -54°; hydrogen bond N14-H···O8 2.14 Å | 0.032 |
| 5 | C4-C5-N6-C7 -137°; C5-N6-C7-O8 4°; N6-C7-C9-C10 162°; N12-C13-N14-H31 126°; C5-C15-Si16-C17 70° | 0.061 |

C[C@H]1CC[C@H](NC(=O)c2scc3cnncc23)[C@H]2CNCS[C@H]21:

| conformer | shape | relative energy (eV) |
| --- | --- | --- |
| 1 | C4-C5-N6-C7 140°; C5-N6-C7-O8 1°; N6-C7-C9-S10 -15°; C1 on C2 equatorial; N6 on C5 equatorial; C19 on C18 equatorial; S22 on C23 axial; C5 on C18 axial; C2 on C23 equatorial; hydrogen bond N20-H···O8 2.20 Å | 0.000 |
| 2 | C4-C5-N6-C7 -67°; C5-N6-C7-O8 -6°; N6-C7-C9-S10 -24°; C1 on C2 equatorial; N6 on C5 equatorial; C19 on C18 equatorial; S22 on C23 axial; C5 on C18 axial; C2 on C23 equatorial | 0.160 |
| 3 | C4-C5-N6-C7 -67°; C5-N6-C7-O8 -3°; N6-C7-C9-S10 155°; C1 on C2 equatorial; N6 on C5 equatorial; C19 on C18 equatorial; S22 on C23 axial; C5 on C18 axial; C2 on C23 equatorial | 0.164 |
| 4 | C4-C5-N6-C7 146°; C5-N6-C7-O8 151°; N6-C7-C9-S10 -36°; C1 on C2 equatorial; N6 on C5 equatorial; C19 on C18 equatorial; S22 on C23 axial; C5 on C18 axial; C2 on C23 equatorial | 0.221 |